# Electron affinities of radicals, calculated (isolated molecules, 298.15 K, ±0.5 kcal/mol)

radical: anion; electron affinity (kcal/mol)
- [S]CSCBr: [S-]CSCBr; 62.3
- [S]CSCc1ccccc1: [S-]CSCc1ccccc1; 58.0